Calculated deprotonation enthalpies (gas phase, 298.15 K, ±0.5 kcal/mol)

CCc1nc(O)c[nH]1

ion formed,atom,deprotonation enthalpy (kcal/mol)
CCc1nc(O)c[n-]1,N,348.9
CCc1nc([O-])c[nH]1,O,360.3

CCc1nc(OC)c[nH]1

ion formed,atom,deprotonation enthalpy (kcal/mol)
CCc1nc(OC)c[n-]1,N,349.1